Heats of reaction, computed (isolated molecules, 298.15 K, ±3 kJ/mol):

reaction	type	reaction enthalpy (kJ/mol)
COc1cc(Cl)nc(C(F)(F)F)n1 + hydrogen chloride, Cl = COc1ccnc(C(F)(F)F)n1 + chlorine, ClCl	reverse of the chlorination of the aromatic ring	123.3
CCCc1nccc(OC)n1 = COc1ccnc(C2CC2)n1 + hydrogen, [H][H]	reverse of the opening of the three-membered ring with hydrogen	142.4
O=C(O)Cc1nccc(OCCl)n1 + hydrogen chloride, Cl = COc1ccnc(CC(=O)O)n1 + chlorine, ClCl	reverse of the chlorination of a saturated carbon	116.2